# Geometry (calculated, isolated molecules, Å, at the energy minimum)

24
C5H12N2O4S
C -0.175 -2.899 0.408
H -1.023 2.158 -2.250
H 0.193 -3.897 0.198
C -0.220 0.307 -0.391
H -0.906 -2.562 -0.321
H 1.151 3.487 -0.430
H -1.237 -0.074 -0.259
O 2.026 -2.111 1.523
H 0.420 -0.135 1.562
O -0.775 -3.926 2.397
C 1.156 2.406 -0.562
O 1.721 -1.902 -0.950
C -0.220 1.826 -0.272
C -1.270 2.399 -1.215
H 1.915 1.983 0.093
H -2.262 2.004 -1.001
H -0.504 2.079 0.756
O -1.362 -1.856 2.087
S 1.241 -1.785 0.385
N -0.824 -2.903 1.743
N 0.681 -0.290 0.597
H -1.312 3.484 -1.128
H 0.141 0.014 -1.377
H 1.445 2.194 -1.593
SMILES: CC(C)CNS(=O)(=O)C[N+](=O)[O-]